Acidities, calculated (isolated molecules, 298.15 K, machine-learned potential, ±0.02 eV)

**C#CC1CC(SC)C(=O)O1**

ion formed: atom; deprotonation enthalpy (eV)
C#CC1C[C-](SC)C(=O)O1: C; 15.305
[C-]#CC1CC(SC)C(=O)O1: C; 15.778

**NC(=O)CC=CS**

NC(=O)CC=C[S-]: S; 14.267
NC(=O)[CH-]C=CS: C; 15.270
[NH-]C(=O)CC=CS: N; 15.460